Calculated positions (Å) and forces (eV/Å, ±0.009), a distorted molecule. Atoms in the order of the SMILES, hydrogens last

# N#C[C@@](O)(C[SiH3])OC(F)(F)F

Energy above the relaxed shape: 5.834 eV

17
positions, forces
N -0.711 0.793 -2.546 1.712 -2.526 12.089
C -0.497 0.510 -1.182 -1.667 3.115 -13.883
C -0.018 0.173 0.139 -0.812 1.110 0.573
O -1.206 0.117 0.919 5.613 -6.933 1.759
C 0.669 -1.090 0.083 -1.521 -2.010 6.123
Si -0.418 -2.695 -0.186 1.937 0.952 1.648
O 0.985 1.191 0.637 -4.644 0.365 -1.351
C 0.343 2.401 0.314 12.989 3.198 2.421
F -0.832 2.599 0.519 -4.541 0.468 -0.983
F 1.029 3.374 1.285 -1.752 -2.100 -1.374
F 1.075 2.874 -0.813 -3.415 -0.881 0.832
H -1.674 0.814 0.763 -4.537 6.371 -1.396
H 1.603 -0.994 -0.298 2.511 0.089 -1.978
H 0.994 -1.052 1.294 -0.759 -0.879 -2.597
H 0.704 -3.685 -0.175 -0.624 -0.089 -0.305
H -1.018 -2.401 -1.457 -0.691 -0.387 -0.524
H -1.250 -2.910 1.074 0.199 0.139 -1.051